Proton affinities (calculated, isolated molecules, 298.15 K, ±1.9 kJ/mol):

**CN(C)CC(=O)S(C)=O**

ion formed: atom | proton affinity (kJ/mol)
C[NH+](C)CC(=O)S(C)=O: N | 957.0
CN(C)CC(=O)S(C)=[OH+]: O | 927.0

**CN(C)CC(N)=O**

C[NH+](C)CC(N)=O: N | 957.9
CN(C)CC(N)=[OH+]: O | 890.2

**COC(=O)C(C)=O**

COC(=[OH+])C(C)=O: O | 814.2
COC(=O)C(C)=[OH+]: O | 801.0
C[OH+]C(=O)C(C)=O: O | 742.8

**COC(=O)CB(O)O**

COC(=[OH+])CB(O)O: O | 856.5
C[OH+]C(=O)CB(O)O: O | 785.3

**COC(=O)CBr**

COC(=[OH+])CBr: O | 815.4
C[OH+]C(=O)CBr: O | 731.6

**COC(=O)CC(C)(C)C**

COC(=[OH+])CC(C)(C)C: O | 845.0
C[OH+]C(=O)CC(C)(C)C: O | 768.2

**COC(=O)CC1CCC1**

COC(=[OH+])CC1CCC1: O | 847.4
C[OH+]C(=O)CC1CCC1: O | 759.4

**COC(=O)CCC(C)=O**

COC(=[OH+])CCC(C)=O: O | 894.8

**COC(=O)CCCl**

COC(=[OH+])CCCl: O | 833.8
C[OH+]C(=O)CCCl: O | 759.1

**COC(=O)CF**

COC(=[OH+])CF: O | 806.0
C[OH+]C(=O)CF: O | 723.2

**COC(=O)C[SiH3]**

COC(=[OH+])C[SiH3]: O | 836.3

**COCC(=O)C(=O)O**

COCC(=O)C(O)=[OH+]: O | 813.4
C[OH+]CC(=O)C(=O)O: O | 803.9
COCC(=[OH+])C(=O)O: O | 784.7